# Calculated enthalpies of isomers (gas phase, 298.15 K, from a machine-learned potential, ±0.2 kcal/mol)

## C9H10

isomer	enthalpy above the lowest of these (kcal/mol)
C#CC[C@@H]1C[C@H]1CC#C	0.0
C#CC[C@@H]1C[C@@H]1CC#C	1.7

## C9H9NO2

isomer	enthalpy above the lowest of these (kcal/mol)
O/N=C/C=C\Oc1ccccc1	0.0
O/N=C/C=C/Oc1ccccc1	0.1
O/N=C\C=C/Oc1ccccc1	0.2
O/N=C\C=C\Oc1ccccc1	0.3